# Computed deprotonation enthalpies of Cc1cc(Br)ccc1S(C)(=O)=O (isolated molecules, 298.15 K, ±2 kJ/mol)

{"ion_formed": "[CH2-]S(=O)(=O)c1ccc(Br)cc1C", "atom": "C", "deprotonation_enthalpy_kj_per_mol": 1496}